## Computed conformers of CSC/C=C/CC(C)C (isolated molecules, atoms numbered as in the SMILES, hydrogens last, from a machine-learned potential, ±0.1 kcal/mol)

conformer,shape,relative energy (kcal/mol)
1,C1-S2-C3-C4 -66°; S2-C3-C4-C5 118°; C4-C5-C6-C7 125°; C5-C6-C7-C8 174°,0.00
2,C1-S2-C3-C4 -66°; S2-C3-C4-C5 114°; C4-C5-C6-C7 -118°; C5-C6-C7-C8 64°,0.01
3,C1-S2-C3-C4 -66°; S2-C3-C4-C5 112°; C4-C5-C6-C7 112°; C5-C6-C7-C8 61°,0.19
4,C1-S2-C3-C4 -69°; S2-C3-C4-C5 116°; C4-C5-C6-C7 116°; C5-C6-C7-C8 -66°,0.61
5,C1-S2-C3-C4 66°; S2-C3-C4-C5 -115°; C4-C5-C6-C7 113°; C5-C6-C7-C8 -63°,0.70